# Torsional energies, calculated (gas phase, the rest relaxed at each angle, atoms numbered as in the SMILES, hydrogens last, machine-learned potential, ±0.004 eV)

## CCC(C)(C)c1ccccc1

C1-C2-C3-C4 angle (degrees)	torsional energy (eV)
0	0.255
60	0.002
120	0.237
180	0.000
240	0.237
300	0.002

## C#C[C@@H](C#N)Cc1cccs1

C3-C6-C7-C8 angle (degrees)	torsional energy (eV)
0	0.072
60	0.031
120	0.018
180	0.128
240	0.051
300	0.047

## FCc1ccc[nH]1

F1-C2-C3-C4 angle (degrees)	torsional energy (eV)
0	0.144
60	0.081
120	0.000
180	0.065
240	0.000
300	0.081

## N/C=C/c1ccc(F)cc1

C2-C3-C4-C5 angle (degrees)	torsional energy (eV)
0	0.005
60	0.074
120	0.074
180	0.005
240	0.074
300	0.074

## CN([SiH3])C(=O)O

C1-N2-C4-O5 angle (degrees)	torsional energy (eV)
0	0.002
60	0.396
120	0.361
180	0.000
240	0.361
300	0.396